Enthalpies of isomers (computed, isolated molecules, 298.15 K, ±0.9 kJ/mol)

C7H12O2:

isomer: enthalpy above the lowest of these (kJ/mol)
C=C/C=C\[C@@H](O)CCO: 7.0
C=C/C=C/[C@@H](O)CCO: 0.0

C7H18N2O2SSi:

C[S@@](=O)CNC(=O)[C@@H](N)[Si](C)(C)C: 5.1
C[S@@](=O)CNC(=O)[C@H](N)[Si](C)(C)C: 0.0

C6H11FO2S2:

CS(=O)(=O)[C@@H]1CCS[C@H](F)C1: 13.6
CS(=O)(=O)[C@@H]1CCS[C@@H](F)C1: 0.0

C12H10N4O6S:

O=C(O)c1cc(S/C=N/O)ccc1[C@@H](O)/C(=N\O)c1conn1: 25.2
O=C(O)c1cc(S/C=N\O)ccc1[C@@H](O)/C(=N\O)c1conn1: 17.4
O=C(O)c1cc(S/C=N/O)ccc1[C@@H](O)/C(=N/O)c1conn1: 12.6
O=C(O)c1cc(S/C=N\O)ccc1[C@@H](O)/C(=N/O)c1conn1: 0.0